# Bond lengths and angles, calculated (isolated molecules, atoms numbered as in the SMILES, hydrogens last)

## CC(C)c1ccc2c(n1)CC[C@H]2CCCc1csnn1

bond	length (Å)
C1-C2	1.527
C2-C3	1.527
C2-C4	1.509
C4:C5	1.394
C5:C6	1.393
C6:C7	1.383
C7:C8	1.395
C8:N9	1.327
C8-C10	1.505
C10-C11	1.537
C11-C12	1.545
C12-C13	1.523
C13-C14	1.526
C14-C15	1.534
C15-C16	1.496
C16:C17	1.372
C17:S18	1.684
S18:N19	1.681
N19:N20	1.286
N9:C4	1.344
N20:C16	1.370
C12-C7	1.506
C1-H21	1.090
C1-H22	1.089
C1-H23	1.090
C2-H24	1.093
C3-H25	1.089
C3-H26	1.090
C3-H27	1.090
C5-H28	1.081
C6-H29	1.082
C10-H30	1.093
C10-H31	1.088
C11-H32	1.093
C11-H33	1.089
C12-H34	1.095
C13-H35	1.093
C13-H36	1.093
C14-H37	1.092
C14-H38	1.092
C15-H39	1.090
C15-H40	1.090
C17-H41	1.077

angle	value (degrees)
C1-C2-C3	110.7
C1-C2-C4	110.5
C3-C2-C4	110.6
C2-C4-C5	121.2
C2-C4-N9	116.4
C5-C4-N9	122.4
C4-C5-C6	120.1
C5-C6-C7	117.5
C6-C7-C8	118.2
C6-C7-C12	130.8
C8-C7-C12	110.9
C7-C8-N9	125.0
C7-C8-C10	110.4
N9-C8-C10	124.6

## C[C@H]1CCC[C@H](N)C1

bond	length (Å)
C1-C2	1.521
C2-C3	1.526
C3-C4	1.524
C4-C5	1.525
C5-C6	1.526
C6-N7	1.466
C6-C8	1.526
C8-C2	1.527
C1-H9	1.091
C1-H10	1.092
C1-H11	1.090
C2-H12	1.093
C3-H13	1.092
C3-H14	1.097
C4-H15	1.091
C4-H16	1.091
C5-H17	1.094
C5-H18	1.093
C6-H19	1.097
N7-H20	1.012
N7-H21	1.012
C8-H22	1.094
C8-H23	1.095

angle	value (degrees)
C1-C2-C3	111.3
C1-C2-C8	110.8
C3-C2-C8	109.8
C2-C3-C4	111.6
C3-C4-C5	110.7
C4-C5-C6	112.1
C5-C6-N7	109.2
C5-C6-C8	110.5
N7-C6-C8	109.3
C6-C8-C2	113.3

## C[C@H]1CCC[C@@H](N)C1

bond	length (Å)
C1-C2	1.521
C2-C3	1.526
C3-C4	1.525
C4-C5	1.524
C5-C6	1.521
C6-N7	1.462
C6-C8	1.521
C8-C2	1.526
C1-H9	1.090
C1-H10	1.090
C1-H11	1.091
C2-H12	1.097
C3-H13	1.092
C3-H14	1.096
C4-H15	1.091
C4-H16	1.094
C5-H17	1.093
C5-H18	1.093
C6-H19	1.101
N7-H20	1.012
N7-H21	1.012
C8-H22	1.094
C8-H23	1.095

angle	value (degrees)
C1-C2-C3	111.3
C1-C2-C8	111.1
C3-C2-C8	109.9
C2-C3-C4	111.8
C3-C4-C5	110.9
C4-C5-C6	111.3
C5-C6-N7	109.4
C5-C6-C8	110.2
N7-C6-C8	109.3
C6-C8-C2	112.3

## O=CCOC(=O)c1cccc(CSc2ncc[nH]2)n1

bond	length (Å)
O1=C2	1.202
C2-C3	1.510
C3-O4	1.416
O4-C5	1.345
C5=O6	1.203
C5-C7	1.495
C7:C8	1.389
C8:C9	1.388
C9:C10	1.388
C10:C11	1.395
C11-C12	1.502
C12-S13	1.821
S13-C14	1.750
C14:N15	1.316
N15:C16	1.375
C16:C17	1.369
C17:N18	1.370
C11:N19	1.335
N19:C7	1.332
N18:C14	1.358
C2-H20	1.104
C3-H21	1.089
C3-H22	1.091
C8-H23	1.079
C9-H24	1.080
C10-H25	1.081
C12-H26	1.088
C12-H27	1.089
C16-H28	1.075
C17-H29	1.075
N18-H30	1.017

angle	value (degrees)
O1-C2-C3	123.8
C2-C3-O4	111.9
C3-O4-C5	114.1
O4-C5-O6	123.9
O4-C5-C7	112.3
O6-C5-C7	123.8
C5-C7-C8	118.6
C5-C7-N19	117.6
C8-C7-N19	123.8
C7-C8-C9	117.7
C8-C9-C10	119.0
C9-C10-C11	119.3
C10-C11-C12	121.5
C10-C11-N19	121.7

## OCC[C@H](Br)CCF

bond	length (Å)
O1-C2	1.424
C2-C3	1.511
C3-C4	1.517
C4-Br5	1.971
C4-C6	1.520
C6-C7	1.509
C7-F8	1.393
O1-H9	0.958
C2-H10	1.092
C2-H11	1.092
C3-H12	1.093
C3-H13	1.089
C4-H14	1.086
C6-H15	1.093
C6-H16	1.091
C7-H17	1.089
C7-H18	1.088

angle	value (degrees)
O1-C2-C3	107.6
C2-C3-C4	113.3
C3-C4-Br5	109.9
C3-C4-C6	115.1
Br5-C4-C6	109.1
C4-C6-C7	116.3
C6-C7-F8	110.4

## NC[C@H]1C[C@H](N)CCC1=O

bond	length (Å)
N1-C2	1.462
C2-C3	1.522
C3-C4	1.535
C4-C5	1.523
C5-N6	1.466
C5-C7	1.525
C7-C8	1.531
C8-C9	1.508
C9=O10	1.215
C9-C3	1.516
N1-H11	1.010
N1-H12	1.012
C2-H13	1.091
C2-H14	1.094
C3-H15	1.095
C4-H16	1.090
C4-H17	1.094
C5-H18	1.097
N6-H19	1.012
N6-H20	1.012
C7-H21	1.092
C7-H22	1.092
C8-H23	1.088
C8-H24	1.092

angle	value (degrees)
N1-C2-C3	111.1
C2-C3-C4	112.6
C2-C3-C9	112.1
C4-C3-C9	110.0
C3-C4-C5	113.1
C4-C5-N6	109.5
C4-C5-C7	110.3
N6-C5-C7	109.2
C5-C7-C8	111.9
C7-C8-C9	110.8
C8-C9-O10	122.3
C8-C9-C3	115.1
O10-C9-C3	122.6